Calculated positions (Å) and forces (kJ/mol/Å, ±0.9), distorted molecules. Atoms in the order of the SMILES, hydrogens last

# N#CNC(=S)NCCl

Energy above the relaxed shape: 43.8 kJ/mol

atom x y z Fx Fy Fz
N1 -2.346 -1.872 1.121 253.6 224.6 -498.8
C2 -1.836 -1.411 0.094 -344.6 -305.5 661.1
N3 -1.260 -0.875 -0.932 -0.4 33.2 -278.3
C4 -0.151 -0.031 -0.866 -116.4 -97.2 -110.1
S5 0.477 0.573 -2.226 55.1 58.7 -111.0
N6 0.285 0.141 0.332 186.8 156.1 215.5
C7 1.424 1.041 0.583 -42.7 -106.5 19.5
Cl8 1.746 1.076 2.324 -9.1 -1.3 -10.8
H9 -1.625 -1.044 -1.885 39.9 18.9 97.0
H10 -0.185 -0.186 1.144 -50.6 -41.0 51.3
H11 1.214 2.035 0.248 -8.9 44.4 -20.2
H12 2.276 0.612 0.086 37.4 15.4 -15.2

# Nc1ccc(-c2cccc(CC(=O)O)c2)cc1

Energy above the relaxed shape: 785.0 kJ/mol

atom x y z Fx Fy Fz
N1 -2.759 4.336 -1.650 636.6 -137.8 -501.8
C2 -2.077 3.199 -1.439 283.7 -243.8 130.8
C3 -1.812 2.718 -0.156 -216.2 136.7 151.2
C4 -1.169 1.557 0.114 311.9 -281.2 86.1
C5 -0.511 0.741 -0.885 -416.0 465.6 -282.2
C6 0.214 -0.412 -0.642 137.5 -289.6 169.3
C7 0.043 -1.564 -1.454 131.6 -322.1 40.1
C8 0.705 -2.815 -1.039 -111.7 457.3 -133.8
C9 1.603 -2.779 0.004 -23.0 -651.0 -270.1
C10 1.809 -1.817 0.779 -221.8 1098.6 377.4
C11 2.559 -1.685 2.013 292.3 -442.2 258.1
C12 1.576 -1.977 3.379 962.6 -757.3 -1253.1
O13 1.182 -1.076 3.800 -686.2 1210.7 818.1
O14 1.372 -3.232 3.565 1554.8 -460.7 -1975.0
C15 1.015 -0.516 0.533 36.1 -276.5 -205.5
C16 -0.869 1.192 -2.299 223.2 -52.4 391.0
C17 -1.405 2.468 -2.452 -135.0 -119.7 21.8
H18 -2.863 4.370 -2.618 -115.3 110.0 -134.8
H19 -3.410 4.514 -1.087 -640.9 194.5 496.9
H20 -2.308 3.207 0.729 58.9 -25.5 -102.0
H21 -0.954 1.235 1.199 -70.6 64.0 -163.2
H22 -0.561 -1.654 -2.390 41.0 59.2 105.4
H23 0.725 -3.612 -1.702 -40.4 -145.0 -87.9
H24 2.116 -3.689 0.281 17.8 -41.6 -32.8
H25 3.126 -0.757 2.255 -75.8 -56.5 -59.5
H26 3.378 -2.614 1.951 -161.0 221.4 50.4
H27 0.932 -3.132 4.137 -1753.6 128.8 2242.0
H28 1.029 0.354 1.162 49.9 -1.5 39.9
H29 -0.406 0.569 -3.077 -54.0 71.8 -4.3
H30 -1.651 2.682 -3.440 -16.7 86.1 -172.1